Proton affinities of O=Cn1cnnn1, computed (gas phase, 298.15 K, ±0.4 kcal/mol)

ion formed: atom, proton affinity (kcal/mol)
- O=Cn1c[nH+]nn1: N, 196.7
- O=Cn1cn[nH+]n1: N, 194.8
- O=Cn1cnn[nH+]1: N, 179.9
- [OH+]=Cn1cnnn1: O, 169.4